Computed reaction energies (gas phase, 298.15 K, ±0.6 kcal/mol)

{"reaction": "CC(=O)CN=CCS + water (O) → CC(O)(O)CN=CCS", "type": "hydration of the carbonyl group", "reaction_enthalpy_kcal_per_mol": -8.8, "gibbs_energy_of_reaction_kcal_per_mol": 3.6}
{"reaction": "CC(=O)CN=CCS + hydrogen ([H][H]) → CC(O)CN=CCS", "type": "hydrogenation of the C=O bond", "reaction_enthalpy_kcal_per_mol": -17.1, "gibbs_energy_of_reaction_kcal_per_mol": -7.6}
{"reaction": "CC(=O)CN=CCS + hydrogen ([H][H]) → CC(=O)CNCCS", "type": "hydrogenation of the C=N bond", "reaction_enthalpy_kcal_per_mol": -21.7, "gibbs_energy_of_reaction_kcal_per_mol": -12.8}
{"reaction": "CC(=O)CN=CCS + hydrogen cyanide (C#N) → CC(O)(C#N)CN=CCS", "type": "addition of hydrogen cyanide to the carbonyl group", "reaction_enthalpy_kcal_per_mol": -14.5, "gibbs_energy_of_reaction_kcal_per_mol": -2.5}
{"reaction": "CC(=O)NCC=NCF + methane (C) → ethane (CC) + O=CNCC=NCF", "type": "exchange of groups with methane", "reaction_enthalpy_kcal_per_mol": 8.9, "gibbs_energy_of_reaction_kcal_per_mol": 8.7}
{"reaction": "CC(=O)NCC=NCF + hydrogen ([H][H]) → CC(=O)NCCNCF", "type": "hydrogenation of the C=N bond", "reaction_enthalpy_kcal_per_mol": -23.6, "gibbs_energy_of_reaction_kcal_per_mol": -14.7}
{"reaction": "CC(=O)NCC=NCF + chlorine (ClCl) → CC(=O)NC(Cl)C=NCF + hydrogen chloride (Cl)", "type": "chlorination of a saturated carbon", "reaction_enthalpy_kcal_per_mol": -29.2, "gibbs_energy_of_reaction_kcal_per_mol": -28.8}
{"reaction": "CC(=O)NCC=NCF + chlorine (ClCl) → CC(=O)NCC=NC(F)Cl + hydrogen chloride (Cl)", "type": "chlorination of a saturated carbon", "reaction_enthalpy_kcal_per_mol": -28.7, "gibbs_energy_of_reaction_kcal_per_mol": -28.1}
{"reaction": "CC(=O)NCC=NCO + chlorine (ClCl) → CC(=O)NC(Cl)C=NCO + hydrogen chloride (Cl)", "type": "chlorination of a saturated carbon", "reaction_enthalpy_kcal_per_mol": -29.5, "gibbs_energy_of_reaction_kcal_per_mol": -29.1}
{"reaction": "CC(=O)NCC=NCO + chlorine (ClCl) → CC(=O)NCC=NC(O)Cl + hydrogen chloride (Cl)", "type": "chlorination of a saturated carbon", "reaction_enthalpy_kcal_per_mol": -33.3, "gibbs_energy_of_reaction_kcal_per_mol": -32.4}
{"reaction": "CC(=O)NCC=NCO → CC(=O)NCC=NC=O + hydrogen ([H][H])", "type": "loss of hydrogen from the alcohol", "reaction_enthalpy_kcal_per_mol": 14.3, "gibbs_energy_of_reaction_kcal_per_mol": 5.7}
{"reaction": "CC(=O)NCC=NCO + methane (C) → C=NCO + CCNC(C)=O", "type": "exchange of groups with methane", "reaction_enthalpy_kcal_per_mol": 9.7, "gibbs_energy_of_reaction_kcal_per_mol": 7.4}
{"reaction": "CC(=O)NCC=NCS + hydrogen ([H][H]) → CC(=O)NCCNCS", "type": "hydrogenation of the C=N bond", "reaction_enthalpy_kcal_per_mol": -22.0, "gibbs_energy_of_reaction_kcal_per_mol": -12.9}
{"reaction": "CC(=O)NCC=NCS + chlorine (ClCl) → O=C(CCl)NCC=NCS + hydrogen chloride (Cl)", "type": "chlorination of a saturated carbon", "reaction_enthalpy_kcal_per_mol": -26.7, "gibbs_energy_of_reaction_kcal_per_mol": -25.6}
{"reaction": "CC(=O)NCC=NCS + water (O) → acetic acid (CC(=O)O) + NCC=NCS", "type": "hydrolysis of the C(=O)-N bond", "reaction_enthalpy_kcal_per_mol": 6.7, "gibbs_energy_of_reaction_kcal_per_mol": 5.0}
{"reaction": "CC(=O)NCC=NCS + chlorine (ClCl) → CC(=O)NC(Cl)C=NCS + hydrogen chloride (Cl)", "type": "chlorination of a saturated carbon", "reaction_enthalpy_kcal_per_mol": -27.3, "gibbs_energy_of_reaction_kcal_per_mol": -26.1}